Torsional energies, calculated (gas phase, the rest relaxed at each angle, atoms numbered as in the SMILES, hydrogens last, machine-learned potential, ±0.1 kcal/mol):

**F[C@@H](Cl)CCl**

F1-C2-C4-Cl5 angle (degrees)  relative energy (kcal/mol)
0                             6.8
15                            5.7
30                            3.5
45                            1.3
60                            0.0
75                            0.1
90                            1.4
105                           2.9
120                           3.6
135                           3.0
150                           1.7
165                           0.7
180                           0.8
195                           2.2
210                           4.4
225                           6.3
240                           6.9
255                           5.7
270                           3.8
285                           2.1
300                           1.5
315                           2.3
330                           4.2
345                           6.1

**N#CCc1ccncc1**

C2-C3-C4-C5 angle (degrees)  relative energy (kcal/mol)
0                            0.0
15                           0.0
30                           0.2
45                           0.4
60                           0.7
75                           0.9
90                           0.9
105                          0.8
120                          0.7
135                          0.5
150                          0.2
165                          0.1
180                          0.0
195                          0.1
210                          0.2
225                          0.5
240                          0.7
255                          0.8
270                          0.9
285                          0.9
300                          0.7
315                          0.4
330                          0.2
345                          0.0